## Geometry (computed, isolated molecules, Å, at the energy minimum)

30
C10H12N4O3S
N -1.99 -1.63 -1.64
H 3.50 -1.41 0.62
H 1.75 -2.34 4.43
C 1.56 -0.60 0.98
O -3.98 2.10 -1.30
H -2.39 -2.53 -1.86
N 0.91 1.66 -1.73
O 1.60 -0.02 -0.26
C 1.70 -1.86 3.47
H -0.25 -1.03 3.80
S -2.58 2.09 -1.12
H 1.23 1.08 -2.50
C -2.00 0.43 -1.28
H 1.69 2.25 -1.44
H -2.35 2.66 -3.25
C -0.67 0.00 -1.03
H 0.04 -2.11 -1.19
C 2.69 -1.34 1.33
C -0.72 -1.35 -1.27
H 3.63 -2.54 2.83
C 0.51 0.83 -0.63
N -2.80 -0.56 -1.65
H 0.25 1.48 0.20
C 0.49 -0.49 1.87
O -1.94 2.58 0.06
N -1.91 2.89 -2.37
H -0.90 2.78 -2.38
H -0.40 0.07 1.62
C 0.58 -1.12 3.11
C 2.75 -1.97 2.57
SMILES: N[C@H](Oc1ccccc1)c1c[nH]nc1S(N)(=O)=O